Computed geometry (isolated molecules, Å, at the energy minimum):

CS(=O)(=O)[C@H]1CC[C@H](CN)C1=O, C7H13NO3S

Rotational constants (GHz): 1.708, 0.549, 0.481

25
CS(=O)(=O)[C@H]1CC[C@H](CN)C1=O
C -1.534 2.180 -2.067
S -0.232 2.349 -0.893
O 0.787 3.185 -1.458
O -0.803 2.684 0.381
C 0.443 0.704 -0.744
C 1.675 0.713 0.171
C 1.566 -0.602 0.955
C 0.069 -0.759 1.217
C -0.425 -2.147 1.586
N -0.202 -3.072 0.475
C -0.549 -0.249 -0.068
O -1.616 -0.575 -0.529
H -2.011 3.157 -2.115
H -1.104 1.920 -3.030
H -2.226 1.419 -1.719
H 0.660 0.347 -1.752
H 1.610 1.558 0.857
H 2.597 0.809 -0.393
H 2.149 -0.579 1.874
H 1.907 -1.444 0.352
H -0.234 -0.039 1.987
H 0.141 -2.500 2.448
H -1.474 -2.080 1.886
H -0.931 -2.949 -0.216
H -0.262 -4.028 0.796

CS(=O)(=O)[C@H]1CC[C@@H]([N+](=O)[O-])C1=O, C6H9NO5S

Rotational constants (GHz): 1.455, 0.497, 0.462

22
CS(=O)(=O)[C@H]1CC[C@@H]([N+](=O)[O-])C1=O
C 2.207 -1.871 0.656
S 1.405 -1.122 -0.720
O 0.224 -1.869 -1.038
O 2.385 -0.864 -1.732
C 0.867 0.485 -0.113
C 0.120 1.212 -1.242
C -1.366 0.917 -0.985
C -1.461 0.986 0.527
N -2.628 0.290 1.138
O -3.146 0.833 2.101
O -2.960 -0.777 0.652
C -0.157 0.342 1.011
O 0.017 -0.176 2.078
H 1.501 -1.977 1.473
H 2.538 -2.843 0.294
H 3.061 -1.262 0.940
H 1.762 0.995 0.239
H 0.320 2.280 -1.170
H 0.443 0.880 -2.226
H -1.610 -0.093 -1.306
H -2.026 1.625 -1.478
H -1.496 2.008 0.903

CS(=O)(=O)[C@H]1CC[C@@H](c2ccc(Cl)cc2)C1=O, C12H13ClO3S

Rotational constants (GHz): 0.928, 0.185, 0.174

30
CS(=O)(=O)[C@H]1CC[C@@H](c2ccc(Cl)cc2)C1=O
C 3.706 0.667 -0.049
S 2.746 -0.679 -0.658
O 3.572 -1.482 -1.509
O 2.063 -1.291 0.449
C 1.505 0.107 -1.687
C 0.643 -0.961 -2.367
C -0.532 -1.179 -1.404
C -0.835 0.216 -0.844
C -1.573 0.267 0.462
C -1.017 -0.307 1.606
C -1.697 -0.276 2.816
C -2.942 0.336 2.880
Cl -3.796 0.373 4.386
C -3.513 0.917 1.758
C -2.819 0.879 0.553
C 0.530 0.901 -0.809
O 0.811 1.909 -0.214
H 3.050 1.372 0.453
H 4.227 1.129 -0.882
H 4.415 0.223 0.647
H 2.048 0.759 -2.371
H 1.201 -1.871 -2.576
H 0.288 -0.563 -3.317
H -1.397 -1.617 -1.897
H -0.229 -1.838 -0.593
H -1.402 0.779 -1.595
H -0.043 -0.777 1.555
H -1.269 -0.719 3.703
H -4.481 1.391 1.828
H -3.259 1.334 -0.324

CS(=O)(=O)[C@H]1CC[C@H](c2ccco2)C1=O, C10H12O4S

Rotational constants (GHz): 1.474, 0.295, 0.278

27
CS(=O)(=O)[C@H]1CC[C@H](c2ccco2)C1=O
C 3.667 0.786 0.576
S 2.254 1.784 0.904
O 2.484 2.523 2.110
O 1.892 2.478 -0.300
C 0.947 0.612 1.235
C -0.334 1.358 1.631
C -1.459 0.564 0.956
C -0.863 0.147 -0.392
C -1.553 -0.942 -1.114
C -2.072 -1.057 -2.361
C -2.595 -2.387 -2.459
C -2.351 -2.973 -1.264
O -1.717 -2.108 -0.426
C 0.585 -0.177 -0.030
O 1.318 -0.939 -0.601
H 3.448 0.120 -0.253
H 3.919 0.232 1.476
H 4.463 1.484 0.325
H 1.305 -0.071 2.005
H -0.306 2.371 1.226
H -0.444 1.433 2.709
H -2.370 1.148 0.843
H -1.698 -0.331 1.532
H -0.807 1.023 -1.047
H -2.076 -0.291 -3.116
H -3.083 -2.841 -3.302
H -2.553 -3.949 -0.864